Tautomeric equilibria (computed, gas phase, 298.15 K, from a machine-learned potential, ±0.03 eV)

tautomer A: tautomer B | ΔH (A to B) (eV) | ΔG (A to B) (eV)
CC(=O)NCCc1cccc(CN)c1: CC(O)=NCCc1cccc(CN)c1 | 0.522 | 0.551
CC(=O)NCCc1cccc(CN)c1: C=C(O)NCCc1cccc(CN)c1 | 1.109 | 1.118